# Geometry, calculated (gas phase, Å, at the energy minimum)

## O=C[C@H](CCO)Cc1ccc(F)cc1, C11H13FO2

Rotational constants (GHz): 1.660, 0.293, 0.290

27
O=C[C@H](CCO)Cc1ccc(F)cc1 C11H13FO2
H -1.3355 -2.8557 2.8195
C 1.9562 0.7070 -1.6131
C -1.6374 -2.1760 2.0367
O 3.6074 1.3081 0.0905
H 1.4392 -0.1210 0.2903
F -3.7654 -2.0142 3.0144
H -0.5602 2.0549 -0.4074
C -0.2023 -0.5014 -1.0613
C -0.7700 -1.8011 1.0196
H 0.2468 -1.3805 -1.5275
H -4.3690 -0.4052 1.0907
C -2.9201 -1.6563 2.0345
C -3.3590 -0.7852 1.0573
H 3.8555 1.6744 -1.8795
C 3.0436 1.6744 -1.1543
H 0.2354 -2.2019 1.0101
C -1.1723 -0.9217 0.0119
H -0.7380 0.0325 -1.8504
C 0.9206 0.3872 -0.5240
O 0.9207 2.2977 0.9242
H 1.4589 1.1244 -2.4939
H 2.4096 -0.2383 -1.9161
C -2.4726 -0.4231 0.0467
H 2.6476 2.6917 -1.1062
H -2.8057 0.2542 -0.7291
C 0.3726 1.6699 0.0461
H 2.9934 1.6053 0.7703

## O=C[C@H](CCc1ccccc1)C(F)F, C11H12F2O

Rotational constants (GHz): 1.180, 0.370, 0.355

26
O=C[C@H](CCc1ccccc1)C(F)F C11H12F2O
H 2.9432 -2.3538 0.5874
C -0.2410 0.3161 -1.5360
O 1.8604 2.3982 -0.0437
C 1.0536 -3.3398 0.3350
C -0.2995 1.6371 0.6533
H 1.3734 -4.2540 0.8146
C -1.2373 2.1942 1.6947
C 0.2270 -0.9704 -0.9095
H -1.9455 1.4579 2.0725
H -1.9380 0.5685 -0.2345
H -0.8466 0.0954 -2.4163
C 1.9347 -2.2728 0.2067
C 0.7186 2.6736 0.2359
H 2.2070 -0.2606 -0.5003
H 0.2325 0.7947 1.0981
C -1.0852 1.1607 -0.5767
H 0.3499 3.7090 0.1481
C 1.5235 -1.0952 -0.4111
C -0.6488 -2.0490 -0.7781
F -1.9519 3.2384 1.1876
H -0.9312 -4.0536 -0.0703
H -1.4931 2.0264 -1.1019
C -0.2415 -3.2262 -0.1612
H 0.6206 0.8924 -1.8736
H -1.6561 -1.9678 -1.1688
F -0.5289 2.6807 2.7482

## O=C[C@H](CCl)C(F)F, C4H5ClF2O

Rotational constants (GHz): 1.961, 1.242, 0.901

13
O=C[C@H](CCl)C(F)F C4H5ClF2O
F 0.2214 -1.9852 0.2878
C 0.5146 -0.8346 0.9509
H 1.5931 -0.7767 1.0729
H 0.1058 1.3791 -1.6702
C 0.5921 0.5707 -1.1379
F -0.0568 -0.9248 2.1807
O -2.1437 0.3671 -1.0072
C -0.0751 0.3424 0.2034
Cl 2.3066 1.0203 -0.9258
C -1.5721 0.1464 0.0306
H 0.0668 1.2190 0.8421
H 0.5620 -0.3250 -1.7500
H -2.1149 -0.1988 0.9227